A relaxed molecule: computed positions (bohr); atoms in the order of the SMILES, hydrogens last

23
C7H11NO3S
C 3.282 -4.136 1.932
S 2.445 -1.060 3.092
O 1.178 -1.459 5.559
C -0.147 -0.439 0.888
C -1.517 1.933 1.768
C -3.910 2.310 0.213
C -3.444 1.957 -2.555
C -1.393 0.842 -3.506
C 0.636 -0.276 -1.886
N 3.052 1.270 -2.133
O 5.016 0.081 -2.408
O 2.891 3.560 -1.992
H 1.601 -5.321 1.884
H 4.632 -4.892 3.286
H 4.168 -3.964 0.086
H -1.396 -2.076 1.080
H -0.271 3.559 1.535
H -1.958 1.745 3.768
H -5.374 0.982 0.823
H -4.674 4.195 0.541
H -4.873 2.640 -3.851
H -1.146 0.667 -5.529
H 1.199 -2.121 -2.590

Bonds of each atom but hydrogen, with their lengths:
C1: S2 3.392, H13 2.057, H14 2.056, H15 2.055
S2: C1 3.392, O3 2.802, C4 3.459
O3: S2 2.802
C4: S2 3.459, C5 2.877, C9 2.887, H16 2.068
C5: C4 2.877, C6 2.879, H17 2.062, H18 2.057
C6: C5 2.879, C7 2.829, H19 2.069, H20 2.060
C7: C6 2.829, C8 2.521, H21 2.046
C8: C7 2.521, C9 2.827, H22 2.046
C9: C4 2.887, C8 2.827, N10 2.879, H23 2.053
N10: C9 2.879, O11 2.312, O12 2.300
O11: N10 2.312
O12: N10 2.300

Double bonds: S2=O3, C7=C8, N10=O11

SMILES: C[S@](=O)[C@H]1CCC=C[C@H]1[N+](=O)[O-]